Conformers (computed, isolated molecules, atoms numbered as in the SMILES, hydrogens last, machine-learned potential, ±0.1 kcal/mol)

CN(C)[C@@H]1C[C@@H](NO)[C@H]1N:

conformer: shape | energy above the lowest (kcal/mol)
- 1: C1-N2-C4-C5 170°; C5-C6-N7-O8 54°; C6-N7-O8-H22 -126°; C6-C9-N10-H24 69°; hydrogen bond N10-H···O8 2.26 Å | 0.00
- 2: C1-N2-C4-C5 -68°; C5-C6-N7-O8 -172°; C6-N7-O8-H22 -129°; C6-C9-N10-H24 46° | 0.54
- 3: C1-N2-C4-C5 46°; C5-C6-N7-O8 -179°; C6-N7-O8-H22 -72°; C6-C9-N10-H24 -163°; hydrogen bond O8-H···N10 2.10 Å | 1.38
- 4: C1-N2-C4-C5 -68°; C5-C6-N7-O8 56°; C6-N7-O8-H22 60°; C6-C9-N10-H24 -81°; hydrogen bond O8-H···N10 1.98 Å | 1.86
- 5: C1-N2-C4-C5 -69°; C5-C6-N7-O8 -178°; C6-N7-O8-H22 51°; C6-C9-N10-H24 -76° | 2.86

CN(C)[C@@H]1C[C@H](NO)[C@@H]1N:

- 1: C1-N2-C4-C5 -63°; C5-C6-N7-O8 -165°; C6-N7-O8-H22 -126°; C6-C9-N10-H24 54° | 0.00
- 2: C1-N2-C4-C5 -58°; C5-C6-N7-O8 56°; C6-N7-O8-H22 125°; C6-C9-N10-H24 119°; hydrogen bond N10-H···N2 2.23 Å | 0.45
- 3: C1-N2-C4-C5 177°; C5-C6-N7-O8 -162°; C6-N7-O8-H22 65°; C6-C9-N10-H24 -86°; hydrogen bond O8-H···N10 2.19 Å | 0.87
- 4: C1-N2-C4-C5 175°; C5-C6-N7-O8 169°; C6-N7-O8-H22 119°; C6-C9-N10-H24 10°; hydrogen bond N10-H···N2 2.26 Å | 1.00
- 5: C1-N2-C4-C5 180°; C5-C6-N7-O8 -53°; C6-N7-O8-H22 -48°; C6-C9-N10-H24 -107°; hydrogen bond O8-H···N10 1.91 Å; hydrogen bond N10-H···N2 2.21 Å | 1.24

CN(C)[C@@H]1C[C@H](NO)[C@H]1N:

- 1: C1-N2-C4-C5 -66°; C5-C6-N7-O8 -41°; C6-N7-O8-H22 -125°; C6-C9-N10-H24 46° | 0.00
- 2: C1-N2-C4-C5 170°; C5-C6-N7-O8 -180°; C6-N7-O8-H22 130°; C6-C9-N10-H24 50° | 0.07
- 3: C1-N2-C4-C5 -68°; C5-C6-N7-O8 -163°; C6-N7-O8-H22 -124°; C6-C9-N10-H24 180° | 0.10
- 4: C1-N2-C4-C5 169°; C5-C6-N7-O8 -180°; C6-N7-O8-H22 130°; C6-C9-N10-H24 -177° | 0.87
- 5: C1-N2-C4-C5 169°; C5-C6-N7-O8 66°; C6-N7-O8-H22 124°; C6-C9-N10-H24 -61° | 1.08

O=C(O)[C@@]1(O)CCCC[C@@H]1O[C@@H]1C[C@@H]2OCCC[C@@H]2S1:

- 1: O1-C2-O3-H21 -1°; O1-C2-C4-O5 -179°; C2-C4-O5-H22 -62°; C9-C10-O11-C12 77°; C10-O11-C12-C13 -180°; C2 on C4 equatorial; O5 on C4 axial; O11 on C10 equatorial; C13 on C14 equatorial; S20 on C19 axial | 0.00
- 2: O1-C2-O3-H21 -178°; O1-C2-C4-O5 167°; C2-C4-O5-H22 -87°; C9-C10-O11-C12 126°; C10-O11-C12-C13 -71°; C2 on C4 equatorial; O5 on C4 axial; O11 on C10 equatorial; C13 on C14 equatorial; S20 on C19 axial; hydrogen bond O3-H···O5 1.92 Å; hydrogen bond O5-H···O11 2.08 Å | 0.17
- 3: O1-C2-O3-H21 -2°; O1-C2-C4-O5 -179°; C2-C4-O5-H22 -69°; C9-C10-O11-C12 67°; C10-O11-C12-C13 -104°; C2 on C4 equatorial; O5 on C4 axial; O11 on C10 equatorial; C13 on C14 equatorial; S20 on C19 axial | 2.37
- 4: O1-C2-O3-H21 -2°; O1-C2-C4-O5 -180°; C2-C4-O5-H22 -68°; C9-C10-O11-C12 71°; C10-O11-C12-C13 -109°; C2 on C4 equatorial; O5 on C4 axial; O11 on C10 equatorial; C13 on C14 equatorial; S20 on C19 axial | 2.38
- 5: O1-C2-O3-H21 -180°; O1-C2-C4-O5 -177°; C2-C4-O5-H22 -154°; C9-C10-O11-C12 75°; C10-O11-C12-C13 33°; C2 on C4 axial; O5 on C4 equatorial; O11 on C10 axial; C13 on C14 axial; S20 on C19 equatorial; hydrogen bond O3-H···O5 1.83 Å; hydrogen bond O5-H···O11 1.98 Å | 6.95

O=C(O)[C@@]1(O)CCCC[C@H]1O[C@@H]1C[C@H]2OCCC[C@@H]2S1:

- 1: O1-C2-O3-H21 2°; O1-C2-C4-O5 5°; C2-C4-O5-H22 -17°; C9-C10-O11-C12 -70°; C10-O11-C12-C13 -151°; C2 on C4 axial; O5 on C4 equatorial; O11 on C10 equatorial; C13 on C14 equatorial; S20 on C19 equatorial; hydrogen bond O5-H···O1 2.03 Å | 0.00
- 2: O1-C2-O3-H21 -2°; O1-C2-C4-O5 -169°; C2-C4-O5-H22 -31°; C9-C10-O11-C12 -124°; C10-O11-C12-C13 -178°; C2 on C4 axial; O5 on C4 equatorial; O11 on C10 equatorial; C13 on C14 equatorial; S20 on C19 equatorial | 0.06
- 3: O1-C2-O3-H21 -3°; O1-C2-C4-O5 -168°; C2-C4-O5-H22 -46°; C9-C10-O11-C12 -88°; C10-O11-C12-C13 -88°; C2 on C4 axial; O5 on C4 equatorial; O11 on C10 equatorial; C13 on C14 equatorial; S20 on C19 equatorial | 1.37
- 4: O1-C2-O3-H21 170°; O1-C2-C4-O5 -12°; C2-C4-O5-H22 10°; C9-C10-O11-C12 -69°; C10-O11-C12-C13 -73°; hydrogen bond O3-H···O11 1.75 Å; hydrogen bond O5-H···O1 1.96 Å | 3.90
- 5: O1-C2-O3-H21 2°; O1-C2-C4-O5 -2°; C2-C4-O5-H22 1°; C9-C10-O11-C12 -131°; C10-O11-C12-C13 -176°; hydrogen bond O5-H···O1 1.97 Å | 4.21

O=CC/C=C/O:

- 1: O1-C2-C3-C4 118°; C2-C3-C4-C5 110°; C4-C5-O6-H12 1° | 0.00
- 2: O1-C2-C3-C4 -5°; C2-C3-C4-C5 -128°; C4-C5-O6-H12 -2° | 0.07
- 3: O1-C2-C3-C4 119°; C2-C3-C4-C5 111°; C4-C5-O6-H12 -176° | 1.16
- 4: O1-C2-C3-C4 -121°; C2-C3-C4-C5 29°; C4-C5-O6-H12 -1° | 1.32
- 5: O1-C2-C3-C4 129°; C2-C3-C4-C5 -111°; C4-C5-O6-H12 179° | 1.48